# Conformers (calculated, isolated molecules, atoms numbered as in the SMILES, hydrogens last, ±0.1 kcal/mol)

## CP(C)[C@H]1CC[C@H]2OCC[C@@H]2C1

conformer: shape, energy above the lowest (kcal/mol)
1: C1-P2-C4-C5 68°; P2 on C4 axial; O8 on C7 equatorial; C10 on C11 equatorial, 0.00
2: C1-P2-C4-C5 71°; P2 on C4 axial; O8 on C7 equatorial; C10 on C11 equatorial, 2.30
3: C1-P2-C4-C5 161°; P2 on C4 axial; O8 on C7 equatorial; C10 on C11 equatorial, 2.71
4: C1-P2-C4-C5 174°, 3.72
5: C1-P2-C4-C5 -170°, 4.84

## CP(C)[C@H]1CC[C@@H]2OCC[C@H]2C1

1: C1-P2-C4-C5 169°; P2 on C4 equatorial; O8 on C7 equatorial; C10 on C11 equatorial, 0.00
2: C1-P2-C4-C5 -79°; P2 on C4 equatorial; O8 on C7 equatorial; C10 on C11 equatorial, 1.02
3: C1-P2-C4-C5 54°; P2 on C4 equatorial; O8 on C7 equatorial; C10 on C11 equatorial, 1.04